## Computed effects of one substituent (isolated molecules, 298.15 K, from a machine-learned potential, ±0.5 kcal/mol)

### Bond dissociation enthalpy

| substituent | molecule | product | bond dissociation enthalpy (kcal/mol) |
| --- | --- | --- | --- |
| tert-butyl | CC(CCC(C)(C)C)C(C)(C)C | [CH2]C(CCC(C)(C)C)C(C)(C)C + [H] | 100.3 |
| methylthio | CSC(C)CCC(C)(C)C | [CH2]C(CCC(C)(C)C)SC + [H] | 100.6 |
| mercapto | CC(S)CCC(C)(C)C | [CH2]C(S)CCC(C)(C)C + [H] | 100.7 |
| isopropyl | CC(C)C(C)CCC(C)(C)C | [CH2]C(CCC(C)(C)C)C(C)C + [H] | 100.7 |
| benzyl | CC(CCC(C)(C)C)Cc1ccccc1 | [CH2]C(CCC(C)(C)C)Cc1ccccc1 + [H] | 101.2 |
| acetyl | CC(=O)C(C)CCC(C)(C)C | [CH2]C(CCC(C)(C)C)C(C)=O + [H] | 101.3 |
| phenyl | CC(CCC(C)(C)C)c1ccccc1 | [CH2]C(CCC(C)(C)C)c1ccccc1 + [H] | 101.6 |
| dimethylamino | CC(CCC(C)(C)C)N(C)C | [CH2]C(CCC(C)(C)C)N(C)C + [H] | 101.6 |
| cyclopropyl | CC(CCC(C)(C)C)C1CC1 | [CH2]C(CCC(C)(C)C)C1CC1 + [H] | 101.6 |
| methyl | CC(C)CCC(C)(C)C | [CH2]C(C)CCC(C)(C)C + [H] | 101.7 |
| methoxy | COC(C)CCC(C)(C)C | [CH2]C(CCC(C)(C)C)OC + [H] | 101.8 |
| vinyl | C=CC(C)CCC(C)(C)C | [CH2]C(C=C)CCC(C)(C)C + [H] | 101.9 |
| acetamido | CC(=O)NC(C)CCC(C)(C)C | [CH2]C(CCC(C)(C)C)NC(C)=O + [H] | 101.9 |
| carbamoyl | CC(CCC(C)(C)C)C(N)=O | [CH2]C(CCC(C)(C)C)C(N)=O + [H] | 102.1 |
| carboxy | CC(CCC(C)(C)C)C(=O)O | [CH2]C(CCC(C)(C)C)C(=O)O + [H] | 102.2 |
| trifluoromethyl | CC(CCC(C)(C)C)C(F)(F)F | [CH2]C(CCC(C)(C)C)C(F)(F)F + [H] | 102.5 |
| hydroperoxy | CC(CCC(C)(C)C)OO | [CH2]C(CCC(C)(C)C)OO + [H] | 102.5 |
| acetoxy | CC(=O)OC(C)CCC(C)(C)C | [CH2]C(CCC(C)(C)C)OC(C)=O + [H] | 102.9 |
| cyano | CC(C#N)CCC(C)(C)C | [CH2]C(C#N)CCC(C)(C)C + [H] | 103.0 |
| nitro | CC(CCC(C)(C)C)[N+](=O)[O-] | [CH2]C(CCC(C)(C)C)[N+](=O)[O-] + [H] | 103.0 |

### Deprotonation enthalpy

| substituent | molecule | product | deprotonation enthalpy (kcal/mol) |
| --- | --- | --- | --- |
| cyano | N#CC(N)C(=O)OCO | N#CC([NH-])C(=O)OCO | 365.0 |
| carbamoyl | NC(=O)C(N)C(=O)OCO | [NH-]C(C(N)=O)C(=O)OCO | 369.6 |
| trifluoromethyl | NC(C(=O)OCO)C(F)(F)F | [NH-]C(C(=O)OCO)C(F)(F)F | 369.7 |
| acetamido | CC(=O)NC(N)C(=O)OCO | CC(=O)NC([NH-])C(=O)OCO | 370.8 |
| hydroxy | NC(O)C(=O)OCO | [NH-]C(O)C(=O)OCO | 371.1 |
| methoxy | COC(N)C(=O)OCO | COC([NH-])C(=O)OCO | 374.1 |
| hydroxymethyl | NC(CO)C(=O)OCO | [NH-]C(CO)C(=O)OCO | 374.1 |
| formyl | NC(C=O)C(=O)OCO | [NH-]C(C=O)C(=O)OCO | 374.8 |
| amino | NC(N)C(=O)OCO | [NH-]C(N)C(=O)OCO | 376.0 |
| ethynyl | C#CC(N)C(=O)OCO | C#CC([NH-])C(=O)OCO | 376.0 |
| methoxycarbonyl | COC(=O)C(N)C(=O)OCO | COC(=O)C([NH-])C(=O)OCO | 376.1 |
| phenyl | NC(C(=O)OCO)c1ccccc1 | [NH-]C(C(=O)OCO)c1ccccc1 | 376.2 |
| aminomethyl | NCC(N)C(=O)OCO | [NH-]C(CN)C(=O)OCO | 379.3 |
| tert-butyl | CC(C)(C)C(N)C(=O)OCO | CC(C)(C)C([NH-])C(=O)OCO | 379.5 |
| vinyl | C=CC(N)C(=O)OCO | C=CC([NH-])C(=O)OCO | 380.5 |
| isopropyl | CC(C)C(N)C(=O)OCO | CC(C)C([NH-])C(=O)OCO | 380.8 |
| cyclopropyl | NC(C(=O)OCO)C1CC1 | [NH-]C(C(=O)OCO)C1CC1 | 381.0 |
| ethyl | CCC(N)C(=O)OCO | CCC([NH-])C(=O)OCO | 381.2 |
| methyl | CC(N)C(=O)OCO | CC([NH-])C(=O)OCO | 383.7 |
| H | NCC(=O)OCO | [NH-]CC(=O)OCO | 384.5 |

| substituent | molecule | product | deprotonation enthalpy (kcal/mol) |
| --- | --- | --- | --- |
| 4-pyridyl | CS(=O)(=O)CC(CC=O)c1ccncc1 | CS(=O)(=O)CC([CH-]C=O)c1ccncc1 | 338.8 |
| hydroxy | CS(=O)(=O)CC(O)CC=O | CS(=O)(=O)CC(O)[CH-]C=O | 341.6 |
| dimethylphosphino | CP(C)C(CC=O)CS(C)(=O)=O | CP(C)C([CH-]C=O)CS(C)(=O)=O | 342.2 |
| phenyl | CS(=O)(=O)CC(CC=O)c1ccccc1 | CS(=O)(=O)CC([CH-]C=O)c1ccccc1 | 346.0 |
| aminomethyl | CS(=O)(=O)CC(CN)CC=O | CS(=O)(=O)CC([CH-]C=O)CN | 346.2 |
| propynyl | CC#CC(CC=O)CS(C)(=O)=O | CC#CC([CH-]C=O)CS(C)(=O)=O | 346.7 |
| methyl | CC(CC=O)CS(C)(=O)=O | CC([CH-]C=O)CS(C)(=O)=O | 347.8 |
| H | CS(=O)(=O)CCCC=O | CS(=O)(=O)CC[CH-]C=O | 348.8 |